Calculated dissociation curves (isolated molecules, molecules kept rigid in the shapes that they have in contact, zero with the same shapes far apart, from a machine-learned potential, ±0.4 kJ/mol):

CC(F)F and CF, C···F:

| distance (Å) | energy (kJ/mol) |
| --- | --- |
| 2.69 | -5 |
| 2.89 | -12 |
| 3.09 | -13 |
| 3.29 | -12 |
| 3.49 | -11 |
| 3.79 | -8 |
| 4.09 | -6 |
| 4.59 | -4 |
| 5.09 | -3 |
| 6.09 | -1 |
| 7.09 | -1 |
| 9.09 | 0 |

C[P@@H]C(C)(C)C and CO, P···H:

| distance (Å) | energy (kJ/mol) |
| --- | --- |
| 2.08 | -13 |
| 2.28 | -22 |
| 2.48 | -24 |
| 2.68 | -23 |
| 2.88 | -20 |
| 3.18 | -16 |
| 3.48 | -12 |
| 3.98 | -7 |
| 4.48 | -4 |
| 5.48 | -2 |
| 6.48 | -1 |
| 8.48 | 0 |

CC(=O)/N=C/S and Oc1ccccc1, O···H:

| distance (Å) | energy (kJ/mol) |
| --- | --- |
| 1.49 | -24 |
| 1.69 | -45 |
| 1.89 | -49 |
| 2.09 | -47 |
| 2.29 | -42 |
| 2.59 | -33 |
| 2.89 | -25 |
| 3.39 | -16 |
| 3.89 | -11 |
| 4.89 | -5 |
| 5.89 | -2 |
| 7.89 | -1 |

Cl and CF, Cl···F:

| distance (Å) | energy (kJ/mol) |
| --- | --- |
| 2.80 | -4 |
| 3.00 | -14 |
| 3.20 | -16 |
| 3.40 | -15 |
| 3.60 | -13 |
| 3.90 | -9 |
| 4.20 | -7 |
| 4.70 | -4 |
| 5.20 | -3 |
| 6.20 | -1 |
| 7.20 | -1 |
| 9.20 | 0 |

COCC(C)=O and NC=O, O···H:

| distance (Å) | energy (kJ/mol) |
| --- | --- |
| 1.54 | -15 |
| 1.74 | -34 |
| 1.94 | -39 |
| 2.14 | -36 |
| 2.34 | -32 |
| 2.64 | -25 |
| 2.94 | -19 |
| 3.44 | -12 |
| 3.94 | -8 |
| 4.94 | -4 |
| 5.94 | -2 |
| 7.94 | -1 |

C=COCOC and c1ccsc1, C···S:

| distance (Å) | energy (kJ/mol) |
| --- | --- |
| 3.20 | -13 |
| 3.40 | -18 |
| 3.60 | -20 |
| 3.80 | -19 |
| 4.00 | -17 |
| 4.30 | -14 |
| 4.60 | -11 |
| 5.10 | -7 |
| 5.60 | -5 |
| 6.60 | -2 |
| 7.60 | -1 |
| 9.60 | 0 |